Calculated bond dissociation enthalpies (isolated molecules, 298.15 K, some bonds left out, from a machine-learned potential, ±0.5 kcal/mol):

CC(=O)C(N)C(=O)OCN(C)C

bond	radicals formed	bond dissociation enthalpy (kcal/mol)
C-C	C[C]=O (acetyl radical) + CN(C)COC(=O)[CH]N	63.7
C-H	CC(=O)[C](N)C(=O)OCN(C)C + [H] (hydrogen atom)	70.5
C-N	CC(=O)[CH]C(=O)OCN(C)C + [NH2] (amino radical)	79.1
C-N	C[N]COC(=O)C(N)C(C)=O + [CH3] (methyl radical)	82.2
C-N	[CH2]OC(=O)C(N)C(C)=O + C[N]C	84.5
C-C	[CH3] (methyl radical) + CN(C)COC(=O)C(N)[C]=O	84.9
C-H	[CH2]N(C)COC(=O)C(N)C(C)=O + [H] (hydrogen atom)	94.2
C-H	[CH2]C(=O)C(N)C(=O)OCN(C)C + [H] (hydrogen atom)	96.0
C-H	CC(=O)C(N)C(=O)O[CH]N(C)C + [H] (hydrogen atom)	96.0
C-O	CC(=O)C(N)[C]=O + CN(C)C[O]	100.6
N-H	CC(=O)C([NH])C(=O)OCN(C)C + [H] (hydrogen atom)	103.1

CC(=O)C(N)C(=O)OCO

bond	radicals formed	bond dissociation enthalpy (kcal/mol)
C-C	C[C]=O (acetyl radical) + N[CH]C(=O)OCO	62.2
C-H	CC(=O)[C](N)C(=O)OCO + [H] (hydrogen atom)	70.6
C-N	CC(=O)[CH]C(=O)OCO + [NH2] (amino radical)	79.2
C-C	[CH3] (methyl radical) + NC([C]=O)C(=O)OCO	86.2
C-H	[CH2]C(=O)C(N)C(=O)OCO + [H] (hydrogen atom)	96.4
C-H	CC(=O)C(N)C(=O)O[CH]O + [H] (hydrogen atom)	98.9
C-O	CC(=O)C(N)[C]=O + [O]CO	99.6
C-O	[CH2]OC(=O)C(N)C(C)=O + [OH] (hydroxyl radical)	101.2
N-H	CC(=O)C([NH])C(=O)OCO + [H] (hydrogen atom)	103.5
O-H	CC(=O)C(N)C(=O)OC[O] + [H] (hydrogen atom)	108.1